## Computed interaction energies of SC[SiH2]Br and furan, c1ccoc1, Br···C (gas phase, molecules kept rigid in the shapes that they have in contact, zero with the same shapes far apart, ±0.4 kJ/mol)

distance (Å),interaction energy (kJ/mol)
3.39,-11
3.59,-17
3.79,-18
3.99,-17
4.19,-15
4.49,-13
4.79,-10
5.29,-6
5.79,-4
6.79,-2
7.79,-1
9.79,0